Bonds broken and formed, computed (isolated molecules, 298.15 K, bond dissociation enthalpies in kcal/mol, machine-learned potential, ±0.5 kcal/mol)

CC(CCN(C)C)N=[N+]=[N-] + C (methane) -> CCCN(C)C + CCN=[N+]=[N-]
Broken: C-C in CC(CCN(C)C)N=[N+]=[N-] 82.1, C-H in C (methane) 104.7
Formed: C-C in CCCN(C)C 89.1, C-H in CCN=[N+]=[N-] 90.1
ΔH = 186.8 - 179.2 = 7.6 kcal/mol

CSC(C)Br + N (ammonia) -> CN (methylamine) + CSCBr
Broken: C-C in CSC(C)Br 84.2, N-H in N (ammonia) 107.2
Formed: C-N in CN (methylamine) 84.2, C-H in CSCBr 93.2
ΔH = 191.4 - 177.4 = 14.0 kcal/mol

CNC(=O)CC(=O)OC + [H][H] (hydrogen) -> CN (methylamine) + COC(=O)CC=O
Broken: N-C in CNC(=O)CC(=O)OC 100.0, H-H in [H][H] (hydrogen) 104.1
Formed: N-H in CN (methylamine) 99.5, C-H in COC(=O)CC=O 89.9
ΔH = 204.1 - 189.4 = 14.7 kcal/mol